## Bond strengths (computed, gas phase, 298.15 K, ±2 kJ/mol)

### CS(=O)(=O)c1cccc(Br)c1

bond: radicals formed, bond dissociation enthalpy (kJ/mol)
- C-S: methyl radical ([CH3]) + O=[S](=O)c1cccc(Br)c1, 302
- C-S: C[S](=O)=O + Brc1c[c]ccc1, 343
- C-Br: CS(=O)(=O)c1c[c]ccc1 + bromine atom ([Br]), 341
- C-H: [CH2]S(=O)(=O)c1cccc(Br)c1 + hydrogen atom ([H]), 437
- C-H: CS(=O)(=O)c1[c]ccc(Br)c1 + hydrogen atom ([H]), 482
- C-H: CS(=O)(=O)c1c[c]cc(Br)c1 + hydrogen atom ([H]), 474
- C-H: CS(=O)(=O)c1cc[c]c(Br)c1 + hydrogen atom ([H]), 478
- C-H: CS(=O)(=O)c1[c]c(Br)ccc1 + hydrogen atom ([H]), 484

### CS(=O)(=O)c1cccc(C#N)c1

- C-S: methyl radical ([CH3]) + N#Cc1cccc([S](=O)=O)c1, 303
- C-S: C[S](=O)=O + N#Cc1c[c]ccc1, 341
- C-C: CS(=O)(=O)c1c[c]ccc1 + [C]#N, 552
- C-H: [CH2]S(=O)(=O)c1cccc(C#N)c1 + hydrogen atom ([H]), 437
- C-H: CS(=O)(=O)c1[c]ccc(C#N)c1 + hydrogen atom ([H]), 481
- C-H: CS(=O)(=O)c1c[c]cc(C#N)c1 + hydrogen atom ([H]), 477
- C-H: CS(=O)(=O)c1cc[c]c(C#N)c1 + hydrogen atom ([H]), 481
- C-H: CS(=O)(=O)c1[c]c(C#N)ccc1 + hydrogen atom ([H]), 486

### CS(=O)(=O)c1cccc(C2CCC2)c1

- C-S: methyl radical ([CH3]) + O=[S](=O)c1cccc(C2CCC2)c1, 300
- C-S: C[S](=O)=O + [c]1cccc(C2CCC2)c1, 349
- C-C: CS(=O)(=O)c1c[c]ccc1 + [CH]1CCC1, 439
- C-H: [CH2]S(=O)(=O)c1cccc(C2CCC2)c1 + hydrogen atom ([H]), 436
- C-H: CS(=O)(=O)c1[c]ccc(C2CCC2)c1 + hydrogen atom ([H]), 480
- C-H: CS(=O)(=O)c1c[c]cc(C2CCC2)c1 + hydrogen atom ([H]), 473
- C-H: CS(=O)(=O)c1cc[c]c(C2CCC2)c1 + hydrogen atom ([H]), 471
- C-H: CS(=O)(=O)c1cccc([C]2CCC2)c1 + hydrogen atom ([H]), 361
- C-H: CS(=O)(=O)c1cccc(C2[CH]CC2)c1 + hydrogen atom ([H]), 421
- C-H: CS(=O)(=O)c1cccc(C2C[CH]C2)c1 + hydrogen atom ([H]), 420
- C-H: CS(=O)(=O)c1[c]c(C2CCC2)ccc1 + hydrogen atom ([H]), 476

### CS(=O)(=O)c1cccc(Cl)c1

- C-S: methyl radical ([CH3]) + O=[S](=O)c1cccc(Cl)c1, 302
- C-S: C[S](=O)=O + Clc1c[c]ccc1, 343
- C-Cl: CS(=O)(=O)c1c[c]ccc1 + chlorine atom ([Cl]), 403
- C-H: [CH2]S(=O)(=O)c1cccc(Cl)c1 + hydrogen atom ([H]), 437
- C-H: CS(=O)(=O)c1[c]ccc(Cl)c1 + hydrogen atom ([H]), 482
- C-H: CS(=O)(=O)c1c[c]cc(Cl)c1 + hydrogen atom ([H]), 474
- C-H: CS(=O)(=O)c1cc[c]c(Cl)c1 + hydrogen atom ([H]), 480
- C-H: CS(=O)(=O)c1[c]c(Cl)ccc1 + hydrogen atom ([H]), 486

### CS(=O)(=O)c1cccc(O)c1

- C-S: methyl radical ([CH3]) + O=[S](=O)c1cccc(O)c1, 301
- C-S: C[S](=O)=O + Oc1c[c]ccc1, 347
- C-O: CS(=O)(=O)c1c[c]ccc1 + hydroxyl radical ([OH]), 469
- C-H: [CH2]S(=O)(=O)c1cccc(O)c1 + hydrogen atom ([H]), 437
- C-H: CS(=O)(=O)c1[c]ccc(O)c1 + hydrogen atom ([H]), 483
- C-H: CS(=O)(=O)c1c[c]cc(O)c1 + hydrogen atom ([H]), 474
- C-H: CS(=O)(=O)c1cc[c]c(O)c1 + hydrogen atom ([H]), 477
- O-H: CS(=O)(=O)c1cccc([O])c1 + hydrogen atom ([H]), 377
- C-H: CS(=O)(=O)c1[c]c(O)ccc1 + hydrogen atom ([H]), 482

### CS(=O)c1cccc(C(=O)O)c1

- C-S: methyl radical ([CH3]) + O=[S]c1cccc(C(=O)O)c1, 216
- C-S: C[S]=O + O=C(O)c1c[c]ccc1, 275
- C-C: CS(=O)c1c[c]ccc1 + O=[C]O, 446
- C-O: CS(=O)c1cccc([C]=O)c1 + hydroxyl radical ([OH]), 460
- C-H: [CH2]S(=O)c1cccc(C(=O)O)c1 + hydrogen atom ([H]), 429
- C-H: CS(=O)c1[c]ccc(C(=O)O)c1 + hydrogen atom ([H]), 474
- C-H: CS(=O)c1c[c]cc(C(=O)O)c1 + hydrogen atom ([H]), 473
- C-H: CS(=O)c1cc[c]c(C(=O)O)c1 + hydrogen atom ([H]), 478
- O-H: CS(=O)c1cccc(C([O])=O)c1 + hydrogen atom ([H]), 461
- C-H: CS(=O)c1[c]c(C(=O)O)ccc1 + hydrogen atom ([H]), 476